Electron affinities of radicals, calculated (isolated molecules, 298.15 K, ±2 kJ/mol):

radical: anion; electron affinity (kJ/mol)
[CH2]C(=O)Oc1c[nH]c(NC(C)=O)n1: [CH2-]C(=O)Oc1c[nH]c(NC(C)=O)n1; 193
[CH2]S(=O)(=O)c1c[nH]c(NC(C)=O)n1: [CH2-]S(=O)(=O)c1c[nH]c(NC(C)=O)n1; 211
[CH2]C(=O)Nc1ncc[nH]1: [CH2-]C(=O)Nc1ncc[nH]1; 213
[CH2]C(=O)Nc1nc(OC(C)=O)c[nH]1: [CH2-]C(=O)Nc1nc(OC(C)=O)c[nH]1; 231
CC(=O)NC1=NC=C[N]1: CC(=O)Nc1ncc[n-]1; 254
CC(=O)NC1=NC(OC(C)=O)=C[N]1: CC(=O)Nc1nc(OC(C)=O)c[n-]1; 260
[CH2]C(=O)Nc1nc(S(C)(=O)=O)c[nH]1: [CH2-]C(=O)Nc1nc(S(C)(=O)=O)c[nH]1; 262
CC(=O)[N]c1ncc[nH]1: CC(=O)[N-]c1ncc[nH]1; 265
[CH2]C(=O)Nc1nc([N+](=O)[O-])c[nH]1: [CH2-]C(=O)Nc1nc([N+](=O)[O-])c[nH]1; 268
CC(=O)[N]c1nc(OC(C)=O)c[nH]1: CC(=O)[N-]c1nc(OC(C)=O)c[nH]1; 283
CC(=O)[N]c1nc(S(C)(=O)=O)c[nH]1: CC(=O)[N-]c1nc(S(C)(=O)=O)c[nH]1; 334
CC(=O)NC1=NC(S(C)(=O)=O)=C[N]1: CC(=O)Nc1nc(S(C)(=O)=O)c[n-]1; 341
CC(=O)[N]c1nc([N+](=O)[O-])c[nH]1: CC(=O)[N-]c1nc([N+](=O)[O-])c[nH]1; 342
CC(=O)NC1=NC([N+](=O)[O-])=C[N]1: CC(=O)Nc1nc([N+](=O)[O-])c[n-]1; 351